Calculated electron affinities of radicals (isolated molecules, 298.15 K, ±0.6 kcal/mol)

radical: anion | electron affinity (kcal/mol)
[O]c1csc([N+](=O)[O-])c1: O=[N+]([O-])c1cc([O-])cs1 | 65.6
[O]C(c1ccccc1)c1cn[nH]c1[N+](=O)[O-]: O=[N+]([O-])c1[nH]ncc1C([O-])c1ccccc1 | 66.0
[O]CCc1cc(CCc2ccccn2)cc([N+](=O)[O-])c1: O=[N+]([O-])c1cc(CC[O-])cc(CCc2ccccn2)c1 | 66.0
[O]C(c1cc(F)cc([N+](=O)[O-])n1)c1ncc[nH]1: O=[N+]([O-])c1cc(F)cc(C([O-])c2ncc[nH]2)n1 | 79.3
O=[N+]([O-])c1cc(F)cc(C(O)C2=NC=C[N]2)n1: O=[N+]([O-])c1cc(F)cc(C(O)c2ncc[n-]2)n1 | 79.5
O=[N+]([O-])C1=C(F)C=C[N]1: O=[N+]([O-])c1[n-]ccc1F | 80.8
O=[N+]([O-])C1=CC(Cl)=C[N]1: O=[N+]([O-])c1cc(Cl)c[n-]1 | 83.6
O=[N+]([O-])c1cc(COC2=N[N]C=N2)cnn1: O=[N+]([O-])c1cc(COc2nc[n-]n2)cnn1 | 85.3
O=[N+]([O-])C1=C(C(O)c2ccccc2)C=N[N]1: O=[N+]([O-])c1[n-]ncc1C(O)c1ccccc1 | 98.4
[O]B(O)c1cc([N+](=O)[O-])c(C(F)(F)F)c(C(F)(F)F)c1: O=[N+]([O-])c1cc(B([O-])O)cc(C(F)(F)F)c1C(F)(F)F | 98.4